Enthalpies of isomers (computed, gas phase, 298.15 K)

**C5H10BNO2 (±0.19 kcal/mol)**

isomer: ΔH relative to the lowest isomer listed (kcal/mol)
- OB(O)[N@]1C[C@@H]1C1CC1: 0.0
- OB(O)[N@]1C[C@H]1C1CC1: 0.3

**C4H3F2N3O2 (±0.2 kcal/mol)**

- O/N=C/c1nnoc1C(F)F: 0.0
- O/N=C\c1nnoc1C(F)F: 1.5

**C11H12O2 (±0.2 kcal/mol)**

- C=C[C@H]1O[C@@H]1c1ccc(OC)cc1: 0.0
- C=C[C@H]1O[C@H]1c1ccc(OC)cc1: 0.7

**C3H4N2O2S (±0.4 kcal/mol)**

- O=CNC(=S)NC=O: 0.0
- N#C[C@H](S)C[N+](=O)[O-]: 84.5
- N#CCSC[N+](=O)[O-]: 85.1
- N#C[C@H](CS)[N+](=O)[O-]: 86.6

**C11H13FO (±0.2 kcal/mol)**

- C/C(=C/c1ccc(F)cc1)CCO: 0.0
- C/C(=C\c1ccc(F)cc1)CCO: 0.1

**C5H7ClO2 (±0.18 kcal/mol)**

- C=CO[C@H](Cl)/C=C\O: 0.0
- C=CO[C@H](Cl)/C=C/O: 1.4